Geometry of C#C[C@@H]1COCC[C@@H](CCO)C1, C10H16O2 (calculated, gas phase, Å, at the energy minimum)

Rotational constants (GHz): 1.094, 0.769, 0.524

28
C#C[C@@H]1COCC[C@@H](CCO)C1
C -0.06 -0.62 -1.88
H 2.45 2.38 -0.53
H -0.76 -2.59 0.08
H 0.50 -1.54 -2.06
H 0.04 2.69 3.40
C 1.04 1.50 1.74
H -1.21 -1.18 2.15
H 1.64 -1.26 -0.10
C -1.30 -1.65 0.04
C 1.65 0.76 0.64
H -1.00 -0.72 -2.43
C -0.36 -0.52 -0.38
H 0.77 -1.03 1.40
H -0.87 0.42 -0.17
H 0.70 2.17 -0.68
C 0.50 2.14 2.62
H -2.51 -2.29 1.70
H 0.98 0.33 -3.50
C 0.68 0.56 -2.48
H -2.10 -1.76 -0.70
C -1.96 -1.40 1.38
H 2.69 0.55 0.92
O -2.85 -0.30 1.23
H 0.03 1.43 -2.51
H -3.14 -0.01 2.09
O 1.88 0.90 -1.79
C 0.95 -0.59 0.42
C 1.65 1.64 -0.61